**Calculated bond lengths and angles of N[C@@H](CCl)C(=O)NCS (gas phase, atoms numbered as in the SMILES, hydrogens last)**

{"bond": "N1-C2", "length_angstrom": 1.455}
{"bond": "C2-C3", "length_angstrom": 1.521}
{"bond": "C3-Cl4", "length_angstrom": 1.788}
{"bond": "C2-C5", "length_angstrom": 1.529}
{"bond": "C5=O6", "length_angstrom": 1.221}
{"bond": "C5-N7", "length_angstrom": 1.348}
{"bond": "N7-C8", "length_angstrom": 1.435}
{"bond": "C8-S9", "length_angstrom": 1.821}

{"angle": "N1-C2-C3", "value_degrees": 115.6}
{"angle": "N1-C2-C5", "value_degrees": 112.0}
{"angle": "C3-C2-C5", "value_degrees": 109.2}
{"angle": "C2-C3-Cl4", "value_degrees": 110.5}
{"angle": "C2-C5-O6", "value_degrees": 121.0}
{"angle": "C2-C5-N7", "value_degrees": 115.4}
{"angle": "O6-C5-N7", "value_degrees": 123.6}
{"angle": "C5-N7-C8", "value_degrees": 119.9}
{"angle": "N7-C8-S9", "value_degrees": 114.6}